Computed conformers of c1ncn(CS[C@@H]2CCC[C@H]3CCNC[C@H]32)n1 (isolated molecules, atoms numbered as in the SMILES, hydrogens last, ±0.4 kJ/mol)

| conformer | shape | ΔE (kJ/mol) |
| --- | --- | --- |
| 1 | C3-N4-C5-S6 -74°; N4-C5-S6-C7 -63°; C5-S6-C7-C8 -144°; S6 on C7 axial; C12 on C11 equatorial; C15 on C16 axial; C10 on C11 axial; C7 on C16 equatorial | 0.0 |
| 2 | C3-N4-C5-S6 73°; N4-C5-S6-C7 63°; C5-S6-C7-C8 -162°; S6 on C7 axial; C12 on C11 equatorial; C15 on C16 axial; C10 on C11 axial; C7 on C16 equatorial | 0.4 |
| 3 | C3-N4-C5-S6 82°; N4-C5-S6-C7 65°; C5-S6-C7-C8 -165°; S6 on C7 axial; C12 on C11 equatorial; C15 on C16 axial; C10 on C11 axial; C7 on C16 equatorial | 0.5 |
| 4 | C3-N4-C5-S6 -72°; N4-C5-S6-C7 -61°; C5-S6-C7-C8 -67°; S6 on C7 axial; C12 on C11 equatorial; C15 on C16 axial; C10 on C11 axial; C7 on C16 equatorial | 1.9 |
| 5 | C3-N4-C5-S6 -61°; N4-C5-S6-C7 -71°; C5-S6-C7-C8 -160° | 19.5 |